Conformers (computed, isolated molecules, atoms numbered as in the SMILES, hydrogens last, ±0.4 kJ/mol)

CP(C)c1ccccc1N(CCO)c1nccc2c1S[C@@H](F)C2:

conformer: shape | ΔE (kJ/mol)
1: C1-P2-C4-C5 37°; C8-C9-N10-C11 65°; C9-N10-C11-C12 70°; N10-C11-C12-O13 60°; C11-C12-O13-H38 10°; hydrogen bond O13-H···N15 1.96 Å | 0.00
2: C1-P2-C4-C5 112°; C8-C9-N10-C11 94°; C9-N10-C11-C12 143°; N10-C11-C12-O13 104°; C11-C12-O13-H38 -50°; hydrogen bond O13-H···N15 1.95 Å | 5.45
3: C1-P2-C4-C5 107°; C8-C9-N10-C11 94°; C9-N10-C11-C12 -101°; N10-C11-C12-O13 65°; C11-C12-O13-H38 -175° | 15.31
4: C1-P2-C4-C5 109°; C8-C9-N10-C11 89°; C9-N10-C11-C12 137°; N10-C11-C12-O13 -100°; C11-C12-O13-H38 56° | 19.77
5: C1-P2-C4-C5 45°; C8-C9-N10-C11 -72°; C9-N10-C11-C12 130°; N10-C11-C12-O13 -56°; C11-C12-O13-H38 62° | 22.46

CP(C)c1ccccc1NS(=O)(=O)c1cccc([N+](=O)[O-])c1:

1: C1-P2-C4-C5 55°; C8-C9-N10-S11 -66°; C9-N10-S11-O12 56°; N10-S11-C14-C15 -97°; C17-C18-N19-O20 -178° | 0.00
2: C1-P2-C4-C5 50°; C8-C9-N10-S11 66°; C9-N10-S11-O12 172°; N10-S11-C14-C15 -90°; C17-C18-N19-O20 0° | 0.80
3: C1-P2-C4-C5 48°; C8-C9-N10-S11 66°; C9-N10-S11-O12 172°; N10-S11-C14-C15 -87°; C17-C18-N19-O20 -179° | 0.83

CP(C)c1ccccc1NS(=O)(=O)c1ccccc1C(F)(F)F:

1: C1-P2-C4-C5 45°; C8-C9-N10-S11 65°; C9-N10-S11-O12 -178°; N10-S11-C14-C15 -93°; C18-C19-C20-F21 132° | 0.00
2: C1-P2-C4-C5 -33°; C8-C9-N10-S11 -54°; C9-N10-S11-O12 53°; N10-S11-C14-C15 93°; C18-C19-C20-F21 -12° | 1.10
3: C1-P2-C4-C5 -54°; C8-C9-N10-S11 -10°; C9-N10-S11-O12 51°; N10-S11-C14-C15 133°; C18-C19-C20-F21 21° | 5.62
4: C1-P2-C4-C5 -101°; C8-C9-N10-S11 58°; C9-N10-S11-O12 15°; N10-S11-C14-C15 107°; C18-C19-C20-F21 102° | 10.15
5: C1-P2-C4-C5 55°; C8-C9-N10-S11 43°; C9-N10-S11-O12 -60°; N10-S11-C14-C15 39°; C18-C19-C20-F21 13° | 12.81